**Effects of one substituent (computed, gas phase, 298.15 K, ±2 kJ/mol)**

Bond dissociation enthalpy

{"substituent": "bromo", "molecule": "CN(C)CN(C)C(=O)CBr", "product": "[CH2]N(C)C + C[N]C(=O)CBr", "bond_dissociation_enthalpy_kj_per_mol": 353}
{"substituent": "cyclopropyl", "molecule": "CN(C)CN(C)C(=O)CC1CC1", "product": "[CH2]N(C)C + C[N]C(=O)CC1CC1", "bond_dissociation_enthalpy_kj_per_mol": 350}
{"substituent": "dimethylamino", "molecule": "CN(C)CC(=O)N(C)CN(C)C", "product": "C[N]C(=O)CN(C)C + [CH2]N(C)C", "bond_dissociation_enthalpy_kj_per_mol": 354}
{"substituent": "ethyl", "molecule": "CCCC(=O)N(C)CN(C)C", "product": "CCCC(=O)[N]C + [CH2]N(C)C", "bond_dissociation_enthalpy_kj_per_mol": 352}
{"substituent": "benzyl", "molecule": "CN(C)CN(C)C(=O)CCc1ccccc1", "product": "[CH2]N(C)C + C[N]C(=O)CCc1ccccc1", "bond_dissociation_enthalpy_kj_per_mol": 352}

{"substituent": "methyl", "molecule": "COc1ccc(C)cc1", "product": "COc1c[c]c(C)cc1 + [H]", "bond_dissociation_enthalpy_kj_per_mol": 470}
{"substituent": "hydroxy", "molecule": "COc1ccc(O)cc1", "product": "COc1c[c]c(O)cc1 + [H]", "bond_dissociation_enthalpy_kj_per_mol": 473}
{"substituent": "methoxycarbonyl", "molecule": "COC(=O)c1ccc(OC)cc1", "product": "COC(=O)c1[c]cc(OC)cc1 + [H]", "bond_dissociation_enthalpy_kj_per_mol": 475}
{"substituent": "tert-butyl", "molecule": "COc1ccc(C(C)(C)C)cc1", "product": "COc1c[c]c(C(C)(C)C)cc1 + [H]", "bond_dissociation_enthalpy_kj_per_mol": 464}
{"substituent": "H", "molecule": "COc1ccccc1", "product": "COc1c[c]ccc1 + [H]", "bond_dissociation_enthalpy_kj_per_mol": 470}

Deprotonation enthalpy

{"substituent": "tert-butyl", "molecule": "CN(CC(C)(C)C)C(=O)CC(N)=O", "product": "CN(CC(C)(C)C)C(=O)[CH-]C(N)=O", "deprotonation_enthalpy_kj_per_mol": 1457}
{"substituent": "aminomethyl", "molecule": "CN(CCN)C(=O)CC(N)=O", "product": "CN(CCN)C(=O)[CH-]C(N)=O", "deprotonation_enthalpy_kj_per_mol": 1471}
{"substituent": "acetyl", "molecule": "CC(=O)CN(C)C(=O)CC(N)=O", "product": "CC(=O)CN(C)C(=O)[CH-]C(N)=O", "deprotonation_enthalpy_kj_per_mol": 1440}
{"substituent": "nitro", "molecule": "CN(C[N+](=O)[O-])C(=O)CC(N)=O", "product": "CN(C[N+](=O)[O-])C(=O)[CH-]C(N)=O", "deprotonation_enthalpy_kj_per_mol": 1410}
{"substituent": "hydroxymethyl", "molecule": "CN(CCO)C(=O)CC(N)=O", "product": "CN(CCO)C(=O)[CH-]C(N)=O", "deprotonation_enthalpy_kj_per_mol": 1439}